## Computed vibrations (gas phase, harmonic)

### COc1ccc(C(=O)/C=C\[C@@H](O)C=O)cc1, C12H12O4

Frequencies (harmonic, cm-1): 22, 39, 58, 81, 115, 124, 136, 159, 225, 238, 262, 302, 326, 331, 378, 413, 420, 424, 474, 511, 523, 544, 637, 644, 675, 730, 748, 810, 813, 831, 832, 861, 881, 975, 991, 994, 1018, 1026, 1040, 1077, 1079, 1134, 1151, 1182, 1191, 1213, 1234, 1255, 1275, 1305, 1315, 1334, 1346, 1370, 1418, 1438, 1453, 1481, 1508, 1516, 1555, 1620, 1648, 1660, 1705, 1763, 3029, 3034, 3046, 3100, 3165, 3171, 3193, 3203, 3204, 3214, 3225, 3704
Zero-point energy: 575 kJ/mol
Entropy at 298.15 K (vibrations below 60 cm^-1 counted as 60): 516.3 J/(mol K)
Rotational constants (GHz): 2.042, 0.182, 0.172

### CCc1nncc([Si@@](C)(CCCl)CCOC)c1N, C12H22ClN3OSi

Frequencies (harmonic, cm-1): 30, 33, 39, 52, 85, 88, 98, 106, 126, 137, 160, 161, 183, 192, 206, 219, 226, 240, 246, 253, 272, 301, 312, 355, 356, 371, 448, 490, 529, 540, 549, 588, 621, 627, 661, 690, 698, 712, 740, 769, 771, 807, 821, 829, 841, 898, 914, 944, 952, 992, 1002, 1055, 1062, 1084, 1098, 1107, 1140, 1149, 1149, 1182, 1189, 1195, 1223, 1235, 1258, 1261, 1291, 1299, 1304, 1306, 1324, 1328, 1381, 1405, 1418, 1425, 1442, 1462, 1465, 1468, 1476, 1480, 1490, 1491, 1498, 1500, 1508, 1514, 1533, 1569, 1605, 1698, 2981, 2997, 3001, 3017, 3028, 3030, 3032, 3035, 3055, 3066, 3074, 3086, 3103, 3110, 3116, 3132, 3139, 3145, 3151, 3174, 3492, 3670
Zero-point energy: 879 kJ/mol
Entropy at 298.15 K (vibrations below 60 cm^-1 counted as 60): 638.8 J/(mol K)
Rotational constants (GHz): 0.343, 0.237, 0.216

### CC(=O)NC[SiH2]CF, C4H10FNOSi

Frequencies (harmonic, cm-1): 26, 54, 64, 103, 132, 182, 202, 296, 343, 453, 482, 569, 611, 640, 645, 659, 746, 778, 851, 926, 949, 1000, 1015, 1024, 1063, 1127, 1245, 1251, 1260, 1307, 1323, 1410, 1477, 1480, 1484, 1496, 1584, 1723, 2187, 2278, 3030, 3054, 3060, 3072, 3135, 3145, 3151, 3649
Zero-point energy: 369 kJ/mol
Entropy at 298.15 K (vibrations below 60 cm^-1 counted as 60): 425.0 J/(mol K)
Rotational constants (GHz): 2.750, 0.997, 0.925

### CC(C)(C)N1CC[C@@H](N[C@@H](O)Cc2noc([N+](=O)[O-])n2)OC1, C12H21N5O5

Frequencies (harmonic, cm-1): 19, 22, 26, 32, 58, 60, 75, 101, 128, 167, 180, 207, 210, 222, 261, 274, 286, 293, 316, 325, 344, 360, 378, 382, 405, 440, 464, 471, 475, 490, 506, 534, 539, 548, 605, 620, 668, 697, 748, 770, 784, 809, 828, 846, 876, 885, 918, 928, 944, 945, 960, 985, 996, 1020, 1027, 1044, 1048, 1048, 1082, 1085, 1098, 1119, 1128, 1167, 1202, 1214, 1220, 1242, 1252, 1268, 1285, 1299, 1307, 1311, 1328, 1351, 1360, 1378, 1379, 1394, 1397, 1400, 1407, 1411, 1426, 1430, 1444, 1463, 1476, 1478, 1486, 1491, 1499, 1505, 1514, 1517, 1519, 1533, 1535, 1554, 1622, 1638, 2895, 2924, 2994, 3034, 3040, 3045, 3050, 3064, 3094, 3109, 3110, 3111, 3116, 3120, 3124, 3129, 3129, 3134, 3158, 3540, 3754
Zero-point energy: 936 kJ/mol
Entropy at 298.15 K (vibrations below 60 cm^-1 counted as 60): 635.2 J/(mol K)
Rotational constants (GHz): 0.875, 0.091, 0.087

### Fc1ccc(NC(=S)Nc2ccc(Cl)cc2)cc1, C13H10ClFN2S

Frequencies (harmonic, cm-1): 21, 30, 46, 56, 82, 123, 146, 192, 224, 260, 309, 325, 357, 377, 408, 420, 426, 450, 460, 508, 519, 537, 555, 599, 637, 639, 654, 697, 714, 723, 796, 823, 830, 836, 846, 866, 881, 949, 956, 967, 974, 979, 1032, 1033, 1115, 1123, 1125, 1149, 1175, 1194, 1243, 1262, 1281, 1305, 1316, 1324, 1332, 1420, 1439, 1446, 1484, 1532, 1551, 1575, 1628, 1648, 1648, 1662, 3187, 3190, 3205, 3205, 3215, 3218, 3219, 3220, 3599, 3604
Zero-point energy: 539 kJ/mol
Entropy at 298.15 K (vibrations below 60 cm^-1 counted as 60): 529.7 J/(mol K)
Rotational constants (GHz): 0.391, 0.274, 0.184

### C/C(Cl)=C/OC(F)(F)F, C4H4ClF3O

Frequencies (harmonic, cm-1): 16, 67, 114, 200, 207, 279, 313, 426, 437, 478, 504, 624, 632, 676, 723, 797, 911, 1025, 1070, 1167, 1183, 1209, 1276, 1327, 1359, 1426, 1479, 1501, 1748, 3046, 3120, 3135, 3224
Zero-point energy: 214 kJ/mol
Entropy at 298.15 K (vibrations below 60 cm^-1 counted as 60): 399.0 J/(mol K)
Rotational constants (GHz): 2.702, 0.705, 0.622